# Calculated conformers (isolated molecules, atoms numbered as in the SMILES, hydrogens last, from a machine-learned potential, ±0.1 kcal/mol)

## CS[C@@H]1CCC[C@@H](Cc2csnc2F)CC1

| conformer | shape | ΔE (kcal/mol) |
| --- | --- | --- |
| 1 | C1-S2-C3-C4 -71°; C6-C7-C8-C9 -168°; C7-C8-C9-C10 -105° | 0.00 |
| 2 | C1-S2-C3-C4 -71°; C6-C7-C8-C9 -62°; C7-C8-C9-C10 105° | 0.15 |
| 3 | C1-S2-C3-C4 -178°; C6-C7-C8-C9 -167°; C7-C8-C9-C10 -107° | 0.46 |
| 4 | C1-S2-C3-C4 -164°; C6-C7-C8-C9 -177°; C7-C8-C9-C10 -106° | 0.63 |
| 5 | C1-S2-C3-C4 -168°; C6-C7-C8-C9 -68°; C7-C8-C9-C10 106° | 0.79 |

## CS[C@@H]1CCC[C@H](Cc2csnc2F)CC1

| conformer | shape | ΔE (kcal/mol) |
| --- | --- | --- |
| 1 | C1-S2-C3-C4 -73°; C6-C7-C8-C9 170°; C7-C8-C9-C10 107° | 0.00 |
| 2 | C1-S2-C3-C4 -72°; C6-C7-C8-C9 63°; C7-C8-C9-C10 -109° | 0.20 |
| 3 | C1-S2-C3-C4 -53°; C6-C7-C8-C9 167°; C7-C8-C9-C10 105° | 0.43 |
| 4 | C1-S2-C3-C4 -157°; C6-C7-C8-C9 167°; C7-C8-C9-C10 108° | 0.43 |
| 5 | C1-S2-C3-C4 -71°; C6-C7-C8-C9 179°; C7-C8-C9-C10 107° | 0.59 |

## FC(F)COCOCC1CCC1

| conformer | shape | ΔE (kcal/mol) |
| --- | --- | --- |
| 1 | F1-C2-C4-O5 172°; C2-C4-O5-C6 172°; C4-O5-C6-O7 -63°; O5-C6-O7-C8 -67°; C6-O7-C8-C9 178° | 0.00 |
| 2 | F1-C2-C4-O5 59°; C2-C4-O5-C6 85°; C4-O5-C6-O7 -69°; O5-C6-O7-C8 -69°; C6-O7-C8-C9 -180° | 0.39 |
| 3 | F1-C2-C4-O5 71°; C2-C4-O5-C6 -169°; C4-O5-C6-O7 65°; O5-C6-O7-C8 67°; C6-O7-C8-C9 178° | 0.74 |
| 4 | F1-C2-C4-O5 70°; C2-C4-O5-C6 -178°; C4-O5-C6-O7 64°; O5-C6-O7-C8 72°; C6-O7-C8-C9 -87° | 0.75 |
| 5 | F1-C2-C4-O5 173°; C2-C4-O5-C6 175°; C4-O5-C6-O7 64°; O5-C6-O7-C8 69°; C6-O7-C8-C9 -178° | 0.79 |